Deprotonation enthalpies (calculated, isolated molecules, 298.15 K, machine-learned potential, ±1.8 kJ/mol)

C#CCC(C)Cl:

ion formed,atom,deprotonation enthalpy (kJ/mol)
[C-]#CCC(C)Cl,C,1559.8

C#CCC(Cl)CC:

ion formed,atom,deprotonation enthalpy (kJ/mol)
[C-]#CCC(Cl)CC,C,1559.3

C#CCC(Cl)P(C)C:

ion formed,atom,deprotonation enthalpy (kJ/mol)
[C-]#CCC(Cl)P(C)C,C,1551.9

C#CCC(F)Cl:

ion formed,atom,deprotonation enthalpy (kJ/mol)
[C-]#CCC(F)Cl,C,1553.5